# Bond dissociation enthalpies, computed (gas phase, 298.15 K, some bonds left out, ±2 kJ/mol)

## O=C(CC(F)F)CC1CCC1

bond,radicals formed,bond dissociation enthalpy (kJ/mol)
C-F,O=C(C[CH]F)CC1CCC1 + [F],505.1
C-H,O=C(C[C](F)F)CC1CCC1 + [H],430.5
C-H,O=C(CC(F)F)CC1[CH]CC1 + [H],420.2
C-H,O=C(CC(F)F)CC1C[CH]C1 + [H],419.0
C-H,O=C(C[C]1CCC1)CC(F)F + [H],413.9
C-H,O=C([CH]C(F)F)CC1CCC1 + [H],402.4
C-H,O=C([CH]C1CCC1)CC(F)F + [H],379.1
C-C,[CH2]C(=O)CC1CCC1 + F[CH]F,372.5
C-C,[CH2]C(=O)CC(F)F + [CH]1CCC1,356.0
C-C,O=[C]CC(F)F + [CH2]C1CCC1,355.4
C-C,O=[C]CC1CCC1 + [CH2]C(F)F,354.7

## O=C(CC1CC1)CC(F)(F)F

bond,radicals formed,bond dissociation enthalpy (kJ/mol)
C-F,O=C(C[C](F)F)CC1CC1 + [F],528.3
C-H,O=C(CC1[CH]C1)CC(F)(F)F + [H],455.7
C-H,O=C(C[C]1CC1)CC(F)(F)F + [H],445.4
C-H,O=C([CH]C(F)(F)F)CC1CC1 + [H],412.3
C-C,[CH2]C(=O)CC1CC1 + F[C](F)F,385.6
C-C,[CH2]C(=O)CC(F)(F)F + [CH]1CC1,385.5
C-H,O=C([CH]C1CC1)CC(F)(F)F + [H],363.0
C-C,O=[C]CC1CC1 + [CH2]C(F)(F)F,348.0
C-C,O=[C]CC(F)(F)F + [CH2]C1CC1,340.9

## O=C(CC1CC1)CC1CC1

bond,radicals formed,bond dissociation enthalpy (kJ/mol)
C-H,O=C(CC1[CH]C1)CC1CC1 + [H],455.3
C-H,O=C(C[C]1CC1)CC1CC1 + [H],443.5
C-C,[CH2]C(=O)CC1CC1 + [CH]1CC1,387.4
C-H,O=C([CH]C1CC1)CC1CC1 + [H],368.5
C-C,O=[C]CC1CC1 + [CH2]C1CC1,336.1

## O=C(CCCO)Cc1ccc(C(F)(F)F)cc1

bond,radicals formed,bond dissociation enthalpy (kJ/mol)
C-F,O=C(CCCO)Cc1ccc([C](F)F)cc1 + [F],504.7
C-H,O=C(CCCO)Cc1c[c]c(C(F)(F)F)cc1 + [H],477.2
C-H,O=C(CCCO)Cc1[c]cc(C(F)(F)F)cc1 + [H],474.2
C-C,O=C(CCCO)Cc1cc[c]cc1 + F[C](F)F,463.0
O-H,[O]CCCC(=O)Cc1ccc(C(F)(F)F)cc1 + [H],441.6
C-H,O=C(C[CH]CO)Cc1ccc(C(F)(F)F)cc1 + [H],417.8
C-C,[CH2]C(=O)CCCO + FC(F)(F)c1cc[c]cc1,413.4
C-O,[CH2]CCC(=O)Cc1ccc(C(F)(F)F)cc1 + [OH],401.8
C-H,O=C(CC[CH]O)Cc1ccc(C(F)(F)F)cc1 + [H],394.0
C-H,O=C([CH]CCO)Cc1ccc(C(F)(F)F)cc1 + [H],383.3
C-C,[CH2]CC(=O)Cc1ccc(C(F)(F)F)cc1 + [CH2]O,369.7
C-C,O=[C]Cc1ccc(C(F)(F)F)cc1 + [CH2]CCO,363.0
C-C,[CH2]C(=O)Cc1ccc(C(F)(F)F)cc1 + [CH2]CO,361.0
C-H,O=C([CH]c1ccc(C(F)(F)F)cc1)CCCO + [H],359.6
C-C,O=[C]CCCO + [CH2]c1ccc(C(F)(F)F)cc1,303.5

## O=C(CCO)CC(=O)OO

bond,radicals formed,bond dissociation enthalpy (kJ/mol)
O-H,[O]CCC(=O)CC(=O)OO + [H],451.0
O-H,[O]OC(=O)CC(=O)CCO + [H],409.4
C-O,[CH2]CC(=O)CC(=O)OO + [OH],401.4
C-H,O=C(C[CH]O)CC(=O)OO + [H],398.6
C-H,O=C([CH]CO)CC(=O)OO + [H],391.0
C-H,O=C([CH]C(=O)OO)CCO + [H],388.4
C-C,O=[C]CC(=O)OO + [CH2]CO,366.1
C-C,[CH2]C(=O)CC(=O)OO + [CH2]O,345.2
C-O,O=[C]CC(=O)CCO + [O]O,340.4
C-C,O=[C]CCO + [CH2]C(=O)OO,327.9
O-O,[O]C(=O)CC(=O)CCO + [OH],194.2

## O=C(CCO)CCCO

bond,radicals formed,bond dissociation enthalpy (kJ/mol)
O-H,[O]CCC(=O)CCCO + [H],449.7
O-H,[O]CCCC(=O)CCO + [H],438.3
C-H,O=C(C[CH]CO)CCO + [H],417.1
C-O,[CH2]CC(=O)CCCO + [OH],402.8
C-O,[CH2]CCC(=O)CCO + [OH],397.8
C-H,O=C(C[CH]O)CCCO + [H],394.2
C-H,O=C([CH]CO)CCCO + [H],393.5
C-H,O=C(CCO)CC[CH]O + [H],387.7
C-H,O=C([CH]CCO)CCO + [H],386.1
C-C,[CH2]CC(=O)CCO + [CH2]O,365.7
C-C,O=[C]CCCO + [CH2]CO,362.3
C-C,O=[C]CCO + [CH2]CCO,360.6
C-C,[CH2]C(=O)CCO + [CH2]CO,355.8
C-C,[CH2]C(=O)CCCO + [CH2]O,350.8

## O=C(CCO)CCCl

bond,radicals formed,bond dissociation enthalpy (kJ/mol)
O-H,[O]CCC(=O)CCCl + [H],450.6
C-H,O=C(C[CH]Cl)CCO + [H],410.2
C-O,[CH2]CC(=O)CCCl + [OH],401.9
C-H,O=C(C[CH]O)CCCl + [H],396.6
C-H,O=C([CH]CO)CCCl + [H],393.3
C-H,O=C([CH]CCl)CCO + [H],389.6
C-C,O=[C]CCCl + [CH2]CO,363.3
C-Cl,[CH2]CC(=O)CCO + [Cl],352.4
C-C,O=[C]CCO + [CH2]CCl,352.3
C-C,[CH2]C(=O)CCCl + [CH2]O,347.5
C-C,[CH2]C(=O)CCO + [CH2]Cl,345.2

## O=C(CCO)CCc1ccccc1

bond,radicals formed,bond dissociation enthalpy (kJ/mol)
C-H,O=C(CCO)CCc1cc[c]cc1 + [H],471.4
C-H,O=C(CCO)CCc1c[c]ccc1 + [H],470.8
C-H,O=C(CCO)CCc1[c]cccc1 + [H],470.3
O-H,[O]CCC(=O)CCc1ccccc1 + [H],448.8
C-C,[CH2]CC(=O)CCO + [c]1ccccc1,431.1
C-O,[CH2]CC(=O)CCc1ccccc1 + [OH],401.9
C-H,O=C(C[CH]O)CCc1ccccc1 + [H],395.9
C-H,O=C([CH]CO)CCc1ccccc1 + [H],390.4
C-H,O=C([CH]Cc1ccccc1)CCO + [H],386.7
C-H,O=C(C[CH]c1ccccc1)CCO + [H],369.7
C-C,O=[C]CCc1ccccc1 + [CH2]CO,361.6
C-C,O=[C]CCO + [CH2]Cc1ccccc1,359.4
C-C,[CH2]C(=O)CCc1ccccc1 + [CH2]O,348.9
C-C,[CH2]C(=O)CCO + [CH2]c1ccccc1,302.4